Isomers of C6H9NO, calculated (isolated molecules, 298.15 K, machine-learned potential, ±0.18 kcal/mol)

| isomer | ΔH relative to the lowest isomer listed (kcal/mol) |
| --- | --- |
| C=C[C@H](C=O)/C=C\N | 0.0 |
| C=C[C@H](C=O)/C=C/N | 2.6 |